Acidities (computed, isolated molecules, 298.15 K, ±0.02 eV)

NC(=O)c1nc2ccc(-c3ccccc3)cc2[nH]1

ion formed	atom	deprotonation enthalpy (eV)
NC(=O)c1nc2ccc(-c3ccccc3)cc2[n-]1	N	14.537
[NH-]C(=O)c1nc2ccc(-c3ccccc3)cc2[nH]1	N	15.204

O=CCC(=O)SCC(F)(F)F

ion formed	atom	deprotonation enthalpy (eV)
O=C[CH-]C(=O)SCC(F)(F)F	C	14.054

CC(=O)OOCC#N

ion formed	atom	deprotonation enthalpy (eV)
[CH2-]C(=O)OOCC#N	C	15.404

OCCCc1cscn1

ion formed	atom	deprotonation enthalpy (eV)
[O-]CCCc1cscn1	O	16.034

C#CCCC(=O)N(C)C

ion formed	atom	deprotonation enthalpy (eV)
C#CC[CH-]C(=O)N(C)C	C	16.074
[C-]#CCCC(=O)N(C)C	C	16.247

C#CC1CCCCC1C(=O)OC

ion formed	atom	deprotonation enthalpy (eV)
C#CC1CCCC[C-]1C(=O)OC	C	15.930
[C-]#CC1CCCCC1C(=O)OC	C	16.286

CSc1c[nH]c(C(C)=O)n1

ion formed	atom	deprotonation enthalpy (eV)
CSc1c[n-]c(C(C)=O)n1	N	14.605
[CH2-]C(=O)c1nc(SC)c[nH]1	C	15.383

COc1ccc(C2OC2CCO)cc1

ion formed	atom	deprotonation enthalpy (eV)
COc1ccc(C2OC2CC[O-])cc1	O	15.958

O=C(Oc1nccnc1B(O)O)C1SCCC1CCO

ion formed	atom	deprotonation enthalpy (eV)
O=C(Oc1nccnc1B(O)O)[C-]1SCCC1CCO	C	15.005
O=C(Oc1nccnc1B(O)O)C1SCCC1CC[O-]	O	15.804

N#CCOC(=O)NCBr

ion formed	atom	deprotonation enthalpy (eV)
N#C[CH-]OC(=O)NCBr	C	15.638